# Conformers (computed, isolated molecules, atoms numbered as in the SMILES, hydrogens last, machine-learned potential, ±0.1 kcal/mol)

## NC(=O)C[C@H](O)[C@H](O)CF

conformer: shape | relative energy (kcal/mol)
1: H11-N1-C2-O3 3°; N1-C2-C4-C5 -153°; C2-C4-C5-O6 -63°; C4-C5-O6-H16 53°; C4-C5-C7-O8 -60°; hydrogen bond O6-H···O3 1.93 Å | 0.00
2: H11-N1-C2-O3 169°; N1-C2-C4-C5 127°; C2-C4-C5-O6 63°; C4-C5-O6-H16 -39°; C4-C5-C7-O8 -53°; hydrogen bond O6-H···O3 1.93 Å | 0.07
3: H11-N1-C2-O3 3°; N1-C2-C4-C5 -153°; C2-C4-C5-O6 -63°; C4-C5-O6-H16 53°; C4-C5-C7-O8 -56°; hydrogen bond O6-H···O3 1.93 Å | 0.43
4: H11-N1-C2-O3 5°; N1-C2-C4-C5 -162°; C2-C4-C5-O6 -63°; C4-C5-O6-H16 59°; C4-C5-C7-O8 177°; hydrogen bond O6-H···O3 1.96 Å; hydrogen bond O8-H···O6 2.12 Å | 0.65
5: H11-N1-C2-O3 9°; N1-C2-C4-C5 158°; C2-C4-C5-O6 50°; C4-C5-O6-H16 -39°; C4-C5-C7-O8 176°; hydrogen bond O6-H···O3 1.82 Å; hydrogen bond O8-H···O6 2.08 Å | 1.05

## NC(=O)C[C@H](O)[C@@H](O)CF

1: H11-N1-C2-O3 179°; N1-C2-C4-C5 -151°; C2-C4-C5-O6 -60°; C4-C5-O6-H16 49°; C4-C5-C7-O8 68°; hydrogen bond O6-H···O3 1.88 Å; hydrogen bond O8-H···O6 2.12 Å | 0.00
2: H11-N1-C2-O3 -9°; N1-C2-C4-C5 -69°; C2-C4-C5-O6 73°; C4-C5-O6-H16 -170°; C4-C5-C7-O8 179°; hydrogen bond N1-H···O6 2.22 Å; hydrogen bond O6-H···O8 2.20 Å | 1.48
3: H11-N1-C2-O3 -178°; N1-C2-C4-C5 -151°; C2-C4-C5-O6 -66°; C4-C5-O6-H16 55°; C4-C5-C7-O8 -57°; hydrogen bond O6-H···O3 1.96 Å | 1.57
4: H11-N1-C2-O3 0°; N1-C2-C4-C5 -162°; C2-C4-C5-O6 -61°; C4-C5-O6-H16 59°; C4-C5-C7-O8 178°; hydrogen bond O6-H···O3 1.95 Å; hydrogen bond O8-H···O6 2.16 Å | 1.80
5: H11-N1-C2-O3 -4°; N1-C2-C4-C5 -173°; C2-C4-C5-O6 -170°; C4-C5-O6-H16 175°; C4-C5-C7-O8 70°; hydrogen bond O8-H···O6 2.16 Å | 2.52

## NC(=O)C[C@H](O)[C@H](O)Cc1ccccc1

1: H16-N1-C2-O3 8°; N1-C2-C4-C5 117°; C2-C4-C5-O6 64°; C4-C5-O6-H21 -36°; C4-C5-C7-O8 -50°; hydrogen bond O6-H···O3 1.98 Å | 0.00
2: H16-N1-C2-O3 2°; N1-C2-C4-C5 -152°; C2-C4-C5-O6 -63°; C4-C5-O6-H21 52°; C4-C5-C7-O8 -58°; hydrogen bond O6-H···O3 1.94 Å | 0.28
3: H16-N1-C2-O3 177°; N1-C2-C4-C5 -155°; C2-C4-C5-O6 -60°; C4-C5-O6-H21 51°; C4-C5-C7-O8 63°; hydrogen bond O6-H···O3 1.90 Å | 1.04
4: H16-N1-C2-O3 1°; N1-C2-C4-C5 43°; C2-C4-C5-O6 -73°; C4-C5-O6-H21 -172°; C4-C5-C7-O8 178°; hydrogen bond N1-H···O6 2.04 Å; hydrogen bond O6-H···O8 2.18 Å | 1.27

## NC(=O)C[C@H](O)[C@@H](O)Cc1ccccc1

1: H16-N1-C2-O3 4°; N1-C2-C4-C5 -149°; C2-C4-C5-O6 -61°; C4-C5-O6-H21 48°; C4-C5-C7-O8 64°; hydrogen bond O6-H···O3 1.89 Å; hydrogen bond O8-H···O6 2.20 Å | 0.00
2: H16-N1-C2-O3 168°; N1-C2-C4-C5 55°; C2-C4-C5-O6 -75°; C4-C5-O6-H21 -164°; C4-C5-C7-O8 170°; hydrogen bond N1-H···O6 2.08 Å; hydrogen bond O6-H···O8 2.13 Å | 0.38
3: H16-N1-C2-O3 2°; N1-C2-C4-C5 41°; C2-C4-C5-O6 -67°; C4-C5-O6-H21 -79°; C4-C5-C7-O8 69°; hydrogen bond N1-H···O6 2.03 Å; hydrogen bond O6-H···O8 2.15 Å | 0.40
4: H16-N1-C2-O3 175°; N1-C2-C4-C5 -172°; C2-C4-C5-O6 -166°; C4-C5-O6-H21 -80°; C4-C5-C7-O8 69°; hydrogen bond O6-H···O8 2.15 Å | 1.30

## NC(=O)C[C@H](O)[C@@H](O)Oc1ccccc1

1: H16-N1-C2-O3 -180°; N1-C2-C4-C5 -150°; C2-C4-C5-O6 -61°; C4-C5-O6-H21 49°; C4-C5-C7-O8 73°; hydrogen bond O6-H···O3 1.89 Å; hydrogen bond O8-H···O6 2.08 Å | 0.00
2: H16-N1-C2-O3 174°; N1-C2-C4-C5 134°; C2-C4-C5-O6 60°; C4-C5-O6-H21 -40°; C4-C5-C7-O8 173°; hydrogen bond O6-H···O3 1.89 Å; hydrogen bond O8-H···O6 2.10 Å | 0.03
3: H16-N1-C2-O3 1°; N1-C2-C4-C5 -153°; C2-C4-C5-O6 -63°; C4-C5-O6-H21 54°; C4-C5-C7-O8 172°; hydrogen bond O6-H···O3 1.92 Å; hydrogen bond O8-H···O6 2.07 Å | 0.28
4: H16-N1-C2-O3 -176°; N1-C2-C4-C5 -174°; C2-C4-C5-O6 -172°; C4-C5-O6-H21 175°; C4-C5-C7-O8 63°; hydrogen bond O8-H···O6 2.22 Å | 1.89
5: H16-N1-C2-O3 -4°; N1-C2-C4-C5 37°; C2-C4-C5-O6 -70°; C4-C5-O6-H21 -165°; C4-C5-C7-O8 171°; hydrogen bond N1-H···O6 2.04 Å; hydrogen bond O6-H···O8 2.19 Å | 1.90

## NC(=O)C[C@H](O)[C@H](O)c1ccc(Cl)cc1

1: H16-N1-C2-O3 4°; N1-C2-C4-C5 -150°; C2-C4-C5-O6 -60°; C4-C5-O6-H21 48°; C4-C5-C7-O8 64°; hydrogen bond O6-H···O3 1.88 Å; hydrogen bond O8-H···O6 2.17 Å | 0.00
2: H16-N1-C2-O3 -4°; N1-C2-C4-C5 -132°; C2-C4-C5-O6 54°; C4-C5-O6-H21 -102°; C4-C5-C7-O8 80°; hydrogen bond O6-H···O8 2.12 Å; hydrogen bond O8-H···O3 1.74 Å | 1.46
3: H16-N1-C2-O3 164°; N1-C2-C4-C5 135°; C2-C4-C5-O6 44°; C4-C5-O6-H21 -23°; C4-C5-C7-O8 169°; hydrogen bond O6-H···O3 1.78 Å; hydrogen bond O8-H···O6 2.01 Å | 2.73
4: H16-N1-C2-O3 6°; N1-C2-C4-C5 123°; C2-C4-C5-O6 64°; C4-C5-O6-H21 -39°; C4-C5-C7-O8 -50°; hydrogen bond O6-H···O3 1.96 Å | 2.85